## Bonds broken and formed (calculated, isolated molecules, 298.15 K, bond dissociation enthalpies in kJ/mol, from a machine-learned potential, ±2 kJ/mol)

Cc1ccncc1N + ClCl -> CCl + Nc1cnccc1Cl; broken C-C in Cc1ccncc1N 437, Cl-Cl in ClCl 242; formed C-Cl in CCl 350, C-Cl in Nc1cnccc1Cl 409; ΔH 679 - 759 = -80 kJ/mol

Cc1cnccc1Br + OO -> O + OCc1cnccc1Br; broken H-C in Cc1cnccc1Br 379, O-O in OO 210; formed H-O in O 496, C-O in OCc1cnccc1Br 341; ΔH 589 - 837 = -248 kJ/mol

Cc1cnccc1C#N + OO -> N#Cc1ccncc1CO + O; broken C-H in Cc1cnccc1C#N 375, O-O in OO 210; formed C-O in N#Cc1ccncc1CO 335, H-O in O 496; ΔH 585 - 831 = -246 kJ/mol

Cc1cnccc1O + [H][H] -> Cc1cccnc1 + O; broken C-O in Cc1cnccc1O 472, H-H in [H][H] 435; formed C-H in Cc1cccnc1 467, O-H in O 496; ΔH 907 - 963 = -56 kJ/mol

Cc1cnccc1S + ClCl -> Cc1cnc(Cl)cc1S + Cl; broken C-H in Cc1cnccc1S 447, Cl-Cl in ClCl 242; formed C-Cl in Cc1cnc(Cl)cc1S 389, H-Cl in Cl 431; ΔH 689 - 820 = -131 kJ/mol